# Conformers (computed, gas phase, atoms numbered as in the SMILES, hydrogens last, ±0.1 kcal/mol)

## F/N=C/C=C\c1ccco1

conformer	shape	relative energy (kcal/mol)
1	N2-C3-C4-C5 -180°; C4-C5-C6-C7 -180°	0.00
2	N2-C3-C4-C5 -172°; C4-C5-C6-C7 27°	1.75
3	N2-C3-C4-C5 0°; C4-C5-C6-C7 0°	3.62

## F/N=C\C=C/c1ccco1

conformer	shape	relative energy (kcal/mol)
1	N2-C3-C4-C5 -180°; C4-C5-C6-C7 -179°	0.00
2	N2-C3-C4-C5 -168°; C4-C5-C6-C7 24°	1.53
3	N2-C3-C4-C5 53°; C4-C5-C6-C7 2°	5.49

## CC(=O)OC[C@@H](OC(C)=O)c1ccncc1

conformer	shape	relative energy (kcal/mol)
1	C1-C2-O4-C5 -173°; C2-O4-C5-C6 77°; O4-C5-C6-O7 62°; C5-C6-O7-C8 -96°; C6-O7-C8-C9 180°	0.00
2	C1-C2-O4-C5 179°; C2-O4-C5-C6 95°; O4-C5-C6-O7 -64°; C5-C6-O7-C8 -77°; C6-O7-C8-C9 172°	0.99
3	C1-C2-O4-C5 -179°; C2-O4-C5-C6 81°; O4-C5-C6-O7 66°; C5-C6-O7-C8 -158°; C6-O7-C8-C9 -177°	1.33
4	C1-C2-O4-C5 174°; C2-O4-C5-C6 -91°; O4-C5-C6-O7 80°; C5-C6-O7-C8 -91°; C6-O7-C8-C9 174°	1.43
5	C1-C2-O4-C5 -178°; C2-O4-C5-C6 95°; O4-C5-C6-O7 -64°; C5-C6-O7-C8 -78°; C6-O7-C8-C9 172°	2.00

## CO[P@@](=O)(O)OCC#N

conformer	shape	relative energy (kcal/mol)
1	C1-O2-P3-O4 -45°; O2-P3-O5-H13 -156°; O2-P3-O6-C7 89°; P3-O6-C7-C8 -85°	0.00
2	C1-O2-P3-O4 51°; O2-P3-O5-H13 -105°; O2-P3-O6-C7 166°; P3-O6-C7-C8 -160°	0.02
3	C1-O2-P3-O4 -47°; O2-P3-O5-H13 -155°; O2-P3-O6-C7 81°; P3-O6-C7-C8 171°	0.30
4	C1-O2-P3-O4 43°; O2-P3-O5-H13 -101°; O2-P3-O6-C7 -51°; P3-O6-C7-C8 86°	0.55
5	C1-O2-P3-O4 179°; O2-P3-O5-H13 -107°; O2-P3-O6-C7 174°; P3-O6-C7-C8 180°	0.88

## CC(C)C[C@@H](C(=O)O)P(C)C

conformer	shape	relative energy (kcal/mol)
1	C1-C2-C4-C5 60°; C2-C4-C5-C6 62°; C4-C5-C6-O7 41°; C5-C6-O8-H22 -178°; C4-C5-P9-C10 -169°	0.00
2	C1-C2-C4-C5 61°; C2-C4-C5-C6 63°; C4-C5-C6-O7 43°; C5-C6-O8-H22 -178°; C4-C5-P9-C10 79°	1.79
3	C1-C2-C4-C5 -60°; C2-C4-C5-C6 84°; C4-C5-C6-O7 40°; C5-C6-O8-H22 -175°; C4-C5-P9-C10 62°	2.27
4	C1-C2-C4-C5 -57°; C2-C4-C5-C6 84°; C4-C5-C6-O7 42°; C5-C6-O8-H22 -178°; C4-C5-P9-C10 82°	2.67
5	C1-C2-C4-C5 -175°; C2-C4-C5-C6 134°; C4-C5-C6-O7 -151°; C5-C6-O8-H22 178°; C4-C5-P9-C10 174°	3.31

## NC(=O)N1C[C@@H](C(=O)O)CC1=O

conformer	shape	relative energy (kcal/mol)
1	H13-N1-C2-O3 -3°; N1-C2-N4-C5 -179°; C5-C6-C7-O8 104°; C6-C7-O9-H18 178°; hydrogen bond N1-H···O12 1.92 Å	0.00
2	H13-N1-C2-O3 176°; N1-C2-N4-C5 179°; C5-C6-C7-O8 108°; C6-C7-O9-H18 178°; hydrogen bond N1-H···O12 1.92 Å	0.19
3	H13-N1-C2-O3 -176°; N1-C2-N4-C5 -179°; C5-C6-C7-O8 25°; C6-C7-O9-H18 -177°; hydrogen bond N1-H···O12 1.92 Å	0.33
4	H13-N1-C2-O3 3°; N1-C2-N4-C5 -179°; C5-C6-C7-O8 2°; C6-C7-O9-H18 -179°; hydrogen bond N1-H···O12 1.92 Å	0.68
5	H13-N1-C2-O3 -4°; N1-C2-N4-C5 -179°; C5-C6-C7-O8 102°; C6-C7-O9-H18 -3°; hydrogen bond N1-H···O12 1.92 Å	5.51